# Computed geometry and vibrations (gas phase, Å, at the energy minimum)

## CSCC(=O)c1ccc([N+](=O)[O-])cc1, C9H9NO3S

23
CSCC(=O)c1ccc([N+](=O)[O-])cc1
C -0.383 -1.332 1.055
O 1.665 -3.991 -2.214
S 0.231 3.070 -0.540
C -1.072 1.014 0.666
H 1.368 4.318 1.091
N 1.237 -3.924 -1.072
H 0.993 -1.730 -2.538
H 0.533 2.952 1.857
H -0.767 -1.202 2.056
H -1.629 1.812 -1.275
H 0.227 -3.387 1.321
H -2.070 2.809 0.130
H 0.011 0.431 -1.823
C -0.454 -0.257 0.167
C 0.166 -2.540 0.656
O -1.350 1.142 1.842
O 1.261 -4.837 -0.261
C 0.598 -1.599 -1.544
C 0.037 -0.398 -1.131
C 0.446 3.743 1.116
C 0.648 -2.647 -0.640
C -1.312 2.153 -0.292
H -0.383 4.399 1.372

Frequencies (harmonic, cm-1): 27, 40, 57, 73, 86, 139, 154, 183, 236, 278, 289, 310, 414, 435, 462, 511, 541, 592, 634, 671, 694, 728, 751, 764, 806, 851, 868, 886, 900, 984, 988, 1007, 1012, 1032, 1058, 1121, 1132, 1162, 1197, 1240, 1308, 1325, 1346, 1365, 1386, 1434, 1464, 1474, 1489, 1530, 1587, 1647, 1652, 1733, 3050, 3076, 3142, 3145, 3153, 3212, 3214, 3237, 3238
Zero-point energy: 4.620 eV
Entropy at 298.15 K (vibrations below 60 cm^-1 counted as 60): 490.6 J/(mol K)
Rotational constants (GHz): 1.568, 0.275, 0.249

## CSCC(=O)c1cccs1, C7H8OS2

18
CSCC(=O)c1cccs1
S -2.145 -0.738 -0.628
C 2.205 2.367 0.967
H -0.309 -0.576 -2.098
C 1.016 0.414 0.078
C 1.360 2.704 -0.057
C -2.329 -1.956 0.686
H -3.314 -1.794 1.116
C 0.674 1.578 -0.569
C -0.496 -1.190 -1.219
O 0.922 -1.878 0.555
H 1.235 3.711 -0.422
C 0.534 -0.956 -0.139
H -2.272 -2.965 0.283
H -0.055 1.625 -1.363
H -0.474 -2.242 -1.494
S 2.174 0.699 1.316
H 2.846 3.023 1.532
H -1.572 -1.825 1.455

Frequencies (harmonic, cm-1): 32, 47, 80, 139, 159, 175, 198, 280, 358, 450, 474, 566, 579, 676, 683, 730, 733, 769, 795, 858, 878, 895, 926, 978, 991, 1025, 1081, 1101, 1162, 1241, 1266, 1322, 1365, 1390, 1455, 1462, 1474, 1488, 1562, 1713, 3050, 3073, 3139, 3144, 3152, 3218, 3231, 3252
Zero-point energy: 3.646 eV
Entropy at 298.15 K (vibrations below 60 cm^-1 counted as 60): 429.9 J/(mol K)
Rotational constants (GHz): 1.990, 0.613, 0.529

## C[Si](C)(C)C(=O)CCO, C6H14O2Si

23
C[Si](C)(C)C(=O)CCO
H -1.154 -0.609 2.353
H -0.018 -2.175 -2.124
C -0.210 0.647 -0.498
H 1.646 1.454 0.137
C -1.441 -1.260 1.526
H 1.810 -0.957 1.548
Si -0.211 -1.175 0.123
C 0.586 1.711 0.232
H -1.703 -1.918 -1.685
C 0.335 3.113 -0.295
O -0.880 0.943 -1.481
H -0.811 -3.286 -1.004
H 1.524 -2.636 1.099
H 0.350 1.643 1.300
H -1.507 -2.278 1.912
H 0.183 2.674 -2.148
C 1.499 -1.609 0.731
H 2.238 -1.525 -0.067
C -0.734 -2.241 -1.305
H -0.726 3.357 -0.194
H -2.435 -0.964 1.191
H 0.903 3.837 0.287
O 0.756 3.253 -1.637

Frequencies (harmonic, cm-1): 15, 46, 101, 128, 135, 159, 162, 169, 186, 198, 208, 249, 296, 383, 434, 491, 541, 633, 682, 696, 709, 711, 763, 770, 854, 865, 870, 880, 953, 1017, 1052, 1101, 1201, 1246, 1290, 1292, 1298, 1376, 1398, 1427, 1443, 1455, 1458, 1460, 1467, 1471, 1477, 1510, 1678, 3015, 3024, 3028, 3029, 3035, 3059, 3105, 3110, 3111, 3114, 3118, 3118, 3127, 3797
Zero-point energy: 5.219 eV
Entropy at 298.15 K (vibrations below 60 cm^-1 counted as 60): 472.0 J/(mol K)
Rotational constants (GHz): 2.221, 0.732, 0.688